# Calculated geometry (gas phase, Å, at the energy minimum)

## C#C/C=C/[C@@H](O)C(=C)C, C8H10O

19
C#C/C=C/[C@@H](O)C(=C)C
C 0.98 -1.74 -0.17
H -1.68 3.17 -0.18
H -1.75 -0.33 -1.04
H -0.19 0.99 2.16
C 0.02 1.58 1.26
C 2.24 -2.18 -0.67
C 3.31 -2.56 -1.08
O -1.42 -1.04 0.87
H -0.04 2.63 1.51
H -2.40 1.83 -1.23
C -1.02 -0.24 -0.23
H 1.04 1.34 0.97
C 0.30 -0.73 -0.73
C -0.94 1.22 0.17
C -1.72 2.12 -0.44
H 4.25 -2.90 -1.44
H -2.26 -0.71 1.18
H 0.70 -0.21 -1.59
H 0.57 -2.25 0.68

Rotational constants (GHz): 3.320, 0.800, 0.750

## C#C/C=C\[C@@H](O)C(C)(C)C, C9H14O

24
C#C/C=C\[C@@H](O)C(C)(C)C
C 0.34 -1.45 0.77
C 0.54 0.03 0.64
H -3.38 -0.24 3.19
H 1.09 -2.08 0.31
H 1.59 2.31 -0.46
H -1.28 -0.80 -1.29
O 1.87 0.36 1.05
C -1.08 0.27 -1.23
H -0.19 0.54 1.28
C -2.60 -0.75 2.68
H -0.12 2.56 -0.08
C 0.57 2.07 -0.77
C 0.35 0.56 -0.79
C -1.71 -1.32 2.11
H -1.81 0.71 -0.54
H -0.71 -3.11 1.50
H 1.24 0.36 -2.74
H 1.97 0.06 1.96
C -0.66 -2.03 1.44
C 1.34 -0.09 -1.75
H 2.36 0.05 -1.42
H -1.25 0.70 -2.22
H 1.15 -1.16 -1.86
H 0.41 2.48 -1.77

Rotational constants (GHz): 2.003, 0.859, 0.796

## C#C/C=C/[C@@H](O)C(F)(F)F, C6H5F3O

15
C#C/C=C/[C@@H](O)C(F)(F)F
C -0.32 -0.39 0.24
C 0.92 -1.71 1.86
O 0.10 1.94 0.11
F -0.75 1.98 -2.51
F -1.24 -0.13 -2.47
H -1.74 1.08 -0.30
F 0.81 0.52 -2.25
H 1.11 0.41 1.55
H 1.47 -3.65 2.89
C 0.59 -0.48 1.22
C 1.21 -2.75 2.41
H -0.19 2.77 -0.29
H -0.84 -1.27 -0.11
C -0.45 0.80 -1.93
C -0.67 0.90 -0.42

Rotational constants (GHz): 2.845, 0.680, 0.619

## C#C/C=C\[C@@H](O)C(F)(F)F, C6H5F3O

15
C#C/C=C\[C@@H](O)C(F)(F)F
H 1.69 -1.22 -3.40
H 0.35 -1.06 0.14
C 1.21 0.33 -1.81
C 1.47 -0.49 -2.66
F -2.01 -0.44 -0.52
C 0.91 1.32 -0.83
H 0.15 1.87 1.04
C -0.06 -0.30 0.80
H 0.15 -1.34 2.43
F -1.93 -1.65 1.26
C 0.34 1.07 0.35
C -1.58 -0.47 0.74
F -2.23 0.48 1.42
H 1.17 2.34 -1.08
O 0.37 -0.45 2.13

Rotational constants (GHz): 2.099, 0.896, 0.811

## C#C/C=C/[C@@H](O)C(F)F, C6H6F2O

15
C#C/C=C/[C@@H](O)C(F)F
H 0.22 4.41 -2.10
H -0.87 0.15 -1.26
H 1.53 1.15 0.36
H 0.30 -1.98 -0.56
F -2.14 -1.71 0.13
H 1.37 -1.93 1.47
H -1.35 -0.80 1.72
F -0.88 -2.73 1.59
C 0.51 2.43 -1.03
C 0.36 3.48 -1.60
O 1.24 -1.07 1.05
C 0.71 1.20 -0.34
C -0.05 0.12 -0.55
C -1.09 -1.54 0.96
C 0.15 -1.17 0.17

Rotational constants (GHz): 3.743, 0.751, 0.648

## C#C/C=C/[C@@H](O)C=O, C6H6O2

14
C#C/C=C/[C@@H](O)C=O
C 1.02 0.47 0.73
H -0.66 -0.78 0.93
H -1.20 -1.96 -1.94
C -0.20 -0.51 -1.21
H 1.72 0.94 0.04
H 1.60 1.12 4.32
C 1.23 0.72 2.12
O -2.38 -0.31 -2.15
H 0.64 -0.07 -1.77
O -0.35 -1.87 -1.51
H -1.44 1.34 -1.45
C 0.03 -0.29 0.26
C 1.43 0.94 3.29
C -1.44 0.25 -1.64

Rotational constants (GHz): 5.949, 0.872, 0.808